# Reaction enthalpies from bond strengths (computed, gas phase, 298.15 K, bond dissociation enthalpies in kJ/mol, ±2 kJ/mol)

CS(=O)(=O)C(N)C(=O)OCF + ammonia, N → CS(=O)(=O)C(N)N + O=COCF
Broken: C-C in CS(=O)(=O)C(N)C(=O)OCF 335.2, N-H in ammonia, N 448.6
Formed: C-N in CS(=O)(=O)C(N)N 342.5, C-H in O=COCF 413.4
ΔH = 783.8 - 755.9 = 27.9 kJ/mol

COC(=O)C(O)C(=O)OCC(C)(C)C + water, O → COC(=O)C(O)C(=O)O + CC(C)(C)CO
Broken: C-O in COC(=O)C(O)C(=O)OCC(C)(C)C 417.3, O-H in water, O 496.4
Formed: C-O in COC(=O)C(O)C(=O)O 457.6, O-H in CC(C)(C)CO 435.0
ΔH = 913.7 - 892.6 = 21.1 kJ/mol

C#Cc1cnc(C2CC2)nc1 + chlorine, ClCl → hydrogen chloride, Cl + C#Cc1cnc(C2CC2Cl)nc1
Broken: H-C in C#Cc1cnc(C2CC2)nc1 456.5, Cl-Cl in chlorine, ClCl 242.0
Formed: H-Cl in hydrogen chloride, Cl 431.1, C-Cl in C#Cc1cnc(C2CC2Cl)nc1 383.3
ΔH = 698.5 - 814.4 = -115.9 kJ/mol

CC(=O)CP(=O)(O)O + chlorine, ClCl → CC(=O)C(Cl)P(=O)(O)O + hydrogen chloride, Cl
Broken: C-H in CC(=O)CP(=O)(O)O 401.0, Cl-Cl in chlorine, ClCl 242.0
Formed: C-Cl in CC(=O)C(Cl)P(=O)(O)O 307.7, H-Cl in hydrogen chloride, Cl 431.1
ΔH = 643.0 - 738.8 = -95.8 kJ/mol

COc1nc(F)co1 + hydrogen chloride, Cl → Fc1coc(OCCl)n1 + hydrogen, [H][H]
Broken: C-H in COc1nc(F)co1 419.5, Cl-H in hydrogen chloride, Cl 431.1
Formed: C-Cl in Fc1coc(OCCl)n1 345.0, H-H in hydrogen, [H][H] 435.4
ΔH = 850.6 - 780.4 = 70.2 kJ/mol